**Isomers, calculated (isolated molecules, 298.15 K)**

C5H8O2S (±0.008 eV)

{"isomer": "O=C(O)C[C@@H]1C[C@@H]1S", "delta_h_relative_to_the_lowest_isomer_listed_ev": 0.038}
{"isomer": "O=C(O)C[C@@H]1C[C@H]1S", "delta_h_relative_to_the_lowest_isomer_listed_ev": 0.000}

C4H5BN2O3 (±0.009 eV)

{"isomer": "N#C/C=N/C(=O)CB(O)O", "delta_h_relative_to_the_lowest_isomer_listed_ev": 0.000}
{"isomer": "N#C/C=N\\C(=O)CB(O)O", "delta_h_relative_to_the_lowest_isomer_listed_ev": 0.000}

C12H17F3N8O (±0.015 eV)

{"isomer": "O[C@@H](c1nnn[nH]1)[C@H]1C[C@H](C(F)(F)F)CCN1CNc1c[nH]cn1", "delta_h_relative_to_the_lowest_isomer_listed_ev": 0.000}
{"isomer": "O[C@@H](c1nnn[nH]1)[C@H]1C[C@@H](C(F)(F)F)CCN1CNc1c[nH]cn1", "delta_h_relative_to_the_lowest_isomer_listed_ev": 0.172}
{"isomer": "O[C@@H](c1nnn[nH]1)[C@@H]1C[C@H](C(F)(F)F)CCN1CNc1c[nH]cn1", "delta_h_relative_to_the_lowest_isomer_listed_ev": 0.036}
{"isomer": "O[C@@H](c1nnn[nH]1)[C@@H]1C[C@@H](C(F)(F)F)CCN1CNc1c[nH]cn1", "delta_h_relative_to_the_lowest_isomer_listed_ev": 0.148}

C8H18FN3O (±0.01 eV)

{"isomer": "CO[C@@]1(N)CC[C@H](F)[C@]1(N)N(C)C", "delta_h_relative_to_the_lowest_isomer_listed_ev": 0.025}
{"isomer": "CO[C@@]1(N)CC[C@@H](F)[C@@]1(N)N(C)C", "delta_h_relative_to_the_lowest_isomer_listed_ev": 0.293}
{"isomer": "CO[C@@]1(N)CC[C@H](F)[C@@]1(N)N(C)C", "delta_h_relative_to_the_lowest_isomer_listed_ev": 0.193}
{"isomer": "CO[C@@]1(N)CC[C@@H](F)[C@]1(N)N(C)C", "delta_h_relative_to_the_lowest_isomer_listed_ev": 0.000}

C15H25BrFN3O3S (±0.015 eV)

{"isomer": "C=CN1C[C@@H](F)[C@@H]1C(=O)N([C@@H]1CCCN1)[C@](C)(CBr)CS(C)(=O)=O", "delta_h_relative_to_the_lowest_isomer_listed_ev": 0.285}
{"isomer": "C=CN1C[C@@H](F)[C@H]1C(=O)N([C@@H]1CCCN1)[C@@](C)(CBr)CS(C)(=O)=O", "delta_h_relative_to_the_lowest_isomer_listed_ev": 0.234}
{"isomer": "C=CN1C[C@@H](F)[C@@H]1C(=O)N([C@@H]1CCCN1)[C@@](C)(CBr)CS(C)(=O)=O", "delta_h_relative_to_the_lowest_isomer_listed_ev": 0.000}
{"isomer": "C=CN1C[C@@H](F)[C@@H]1C(=O)N([C@H]1CCCN1)[C@@](C)(CBr)CS(C)(=O)=O", "delta_h_relative_to_the_lowest_isomer_listed_ev": 0.182}

C12H21N7O (±0.013 eV)

{"isomer": "CC(C)[C@@]12CCCN[C@H](C(=O)c3nnn[nH]3)N[C@H]1NC2", "delta_h_relative_to_the_lowest_isomer_listed_ev": 0.318}
{"isomer": "CC(C)[C@@]12CCCN[C@H](C(=O)c3nnn[nH]3)N[C@@H]1NC2", "delta_h_relative_to_the_lowest_isomer_listed_ev": 0.000}
{"isomer": "CC(C)[C@@]12CCCN[C@@H](C(=O)c3nnn[nH]3)N[C@H]1NC2", "delta_h_relative_to_the_lowest_isomer_listed_ev": 0.014}
{"isomer": "CC(C)[C@@]12CCCN[C@@H](C(=O)c3nnn[nH]3)N[C@@H]1NC2", "delta_h_relative_to_the_lowest_isomer_listed_ev": 0.058}

C12H21N5O (±0.012 eV)

{"isomer": "CN(C)[C@@]12CCC[C@@]1(CNc1c[nH]nn1)C[C@H]2O", "delta_h_relative_to_the_lowest_isomer_listed_ev": 1.633}
{"isomer": "CN(C)[C@@]12CCC[C@]1(CNc1c[nH]nn1)C[C@H]2O", "delta_h_relative_to_the_lowest_isomer_listed_ev": 0.018}
{"isomer": "CN(C)[C@@]12CCC[C@@]1(CNc1c[nH]nn1)C[C@@H]2O", "delta_h_relative_to_the_lowest_isomer_listed_ev": 1.676}
{"isomer": "CN(C)[C@@]12CCC[C@]1(CNc1c[nH]nn1)C[C@@H]2O", "delta_h_relative_to_the_lowest_isomer_listed_ev": 0.000}

C13H17NO2 (±0.03 eV)

{"isomer": "c1cncc(OC[C@@H]2CCO[C@@H]3CC[C@H]23)c1", "delta_h_relative_to_the_lowest_isomer_listed_ev": 1.872}
{"isomer": "C/N=C(/CC(C)=O)Cc1ccc(OC)cc1", "delta_h_relative_to_the_lowest_isomer_listed_ev": 1.195}
{"isomer": "CC(=O)Oc1cc(N(C)C)ccc1C1CC1", "delta_h_relative_to_the_lowest_isomer_listed_ev": 1.246}
{"isomer": "CN(C)[C@@H]1C[C@H](Cc2ccccc2)C(=O)O1", "delta_h_relative_to_the_lowest_isomer_listed_ev": 0.117}
{"isomer": "CC(=O)CC(=O)N(C)CCc1ccccc1", "delta_h_relative_to_the_lowest_isomer_listed_ev": 0.000}